**Proton affinities (calculated, gas phase, 298.15 K, from a machine-learned potential, ±2 kJ/mol)**

CCC(=O)NCC(N)=O

| ion formed | atom | proton affinity (kJ/mol) |
| --- | --- | --- |
| CCC(=[OH+])NCC(N)=O | O | 921.4 |

CCC(=O)NCC1CC1

| ion formed | atom | proton affinity (kJ/mol) |
| --- | --- | --- |
| CCC(=[OH+])NCC1CC1 | O | 913.0 |

CCC(=O)NCC=O

| ion formed | atom | proton affinity (kJ/mol) |
| --- | --- | --- |
| CCC(=[OH+])NCC=O | O | 890.0 |